Geometry and vibrations, calculated (gas phase, Å, at the energy minimum)

CC(=O)CC1=CCC[C@H]1N(C)C, C10H17NO:

29
C10H17NO
C 1.294 -2.186 2.021
C 1.622 -0.799 1.543
O 2.598 -0.556 0.870
C 0.684 0.326 1.985
C 0.099 1.050 0.817
C 0.469 2.233 0.323
C -0.282 2.593 -0.930
C -1.407 1.542 -0.979
C -0.964 0.398 -0.033
N -0.439 -0.823 -0.651
C 0.586 -0.573 -1.653
C -1.500 -1.642 -1.205
H 1.265 -2.201 3.112
H 2.034 -2.893 1.658
H 0.303 -2.455 1.657
H -0.109 -0.082 2.613
H 1.281 1.012 2.587
H 1.249 2.853 0.744
H -0.674 3.610 -0.903
H 0.378 2.531 -1.799
H -1.614 1.187 -1.988
H -2.328 1.979 -0.595
H -1.801 0.069 0.589
H 1.027 -1.524 -1.948
H 0.186 -0.090 -2.556
H 1.374 0.048 -1.235
H -2.235 -1.867 -0.433
H -1.080 -2.580 -1.566
H -2.019 -1.159 -2.047

Frequencies (harmonic, cm-1): 41, 74, 85, 116, 136, 157, 193, 244, 249, 263, 275, 290, 353, 391, 420, 466, 499, 543, 601, 695, 707, 778, 809, 844, 873, 906, 920, 955, 964, 1011, 1024, 1041, 1058, 1072, 1082, 1123, 1161, 1174, 1182, 1196, 1222, 1229, 1250, 1291, 1307, 1312, 1332, 1336, 1375, 1388, 1404, 1444, 1468, 1472, 1472, 1482, 1488, 1491, 1501, 1508, 1511, 1524, 1707, 1775, 2947, 2957, 3026, 3031, 3038, 3042, 3062, 3066, 3078, 3081, 3096, 3108, 3114, 3114, 3137, 3162, 3190
Zero-point energy: 6.975 eV
Entropy at 298.15 K (vibrations below 60 cm^-1 counted as 60): 466.7 J/(mol K)
Rotational constants (GHz): 1.255, 0.826, 0.631

C=C[C@H](C#N)C[C@H](C=C)C(=O)OC, C10H13NO2:

26
C10H13NO2
C -1.579 2.931 -2.034
C -1.810 2.329 -0.870
C -1.383 0.917 -0.575
C -2.534 0.120 -0.128
N -3.424 -0.511 0.255
C -0.277 0.896 0.495
C 0.175 -0.501 0.887
C 1.166 -0.525 2.027
C 1.728 0.544 2.585
C 0.800 -1.223 -0.293
O 1.141 -0.702 -1.326
O 0.945 -2.528 -0.037
C 1.565 -3.277 -1.091
H -1.867 3.958 -2.198
H -1.093 2.409 -2.848
H -2.298 2.861 -0.061
H -0.997 0.462 -1.487
H 0.563 1.463 0.096
H -0.641 1.410 1.386
H -0.688 -1.099 1.193
H 1.424 -1.514 2.386
H 1.511 1.551 2.259
H 2.430 0.431 3.398
H 0.978 -3.200 -2.002
H 2.567 -2.901 -1.278
H 1.597 -4.301 -0.737

Frequencies (harmonic, cm-1): 29, 46, 66, 76, 90, 108, 144, 163, 170, 203, 235, 266, 276, 314, 355, 406, 470, 516, 564, 570, 598, 656, 696, 788, 827, 881, 942, 953, 958, 987, 1000, 1014, 1028, 1044, 1049, 1094, 1158, 1169, 1186, 1205, 1221, 1262, 1279, 1310, 1321, 1331, 1349, 1373, 1409, 1456, 1463, 1480, 1486, 1497, 1508, 1690, 1695, 1788, 2287, 3040, 3056, 3068, 3085, 3116, 3148, 3151, 3158, 3163, 3175, 3184, 3244, 3247
Zero-point energy: 5.786 eV
Entropy at 298.15 K (vibrations below 60 cm^-1 counted as 60): 506.2 J/(mol K)
Rotational constants (GHz): 0.975, 0.507, 0.456

C=C[C@H](C#N)C[C@@H](C=C)C(=O)OC, C10H13NO2:

26
C10H13NO2
C -3.347 -1.242 -2.227
C -2.099 -0.785 -2.251
C -1.055 -1.026 -1.192
C -1.552 -1.894 -0.121
N -1.939 -2.560 0.742
C -0.546 0.302 -0.611
C 0.560 0.113 0.432
C 1.743 -0.620 -0.139
C 2.158 -1.808 0.295
C 1.032 1.476 0.894
O 1.340 2.373 0.149
O 1.095 1.558 2.227
C 1.600 2.806 2.720
H -3.712 -1.856 -1.415
H -4.032 -1.012 -3.030
H -1.758 -0.172 -3.077
H -0.206 -1.546 -1.644
H -0.164 0.913 -1.429
H -1.385 0.838 -0.166
H 0.177 -0.435 1.293
H 2.258 -0.120 -0.954
H 3.010 -2.298 -0.153
H 1.655 -2.317 1.106
H 2.615 2.964 2.365
H 0.972 3.627 2.384
H 1.579 2.721 3.800

Frequencies (harmonic, cm-1): 18, 34, 66, 70, 82, 118, 143, 154, 173, 198, 238, 266, 291, 300, 324, 407, 411, 498, 542, 623, 643, 667, 741, 796, 815, 889, 938, 955, 957, 979, 994, 1014, 1026, 1046, 1052, 1111, 1132, 1149, 1185, 1204, 1227, 1238, 1273, 1317, 1325, 1339, 1358, 1379, 1395, 1456, 1462, 1479, 1493, 1497, 1507, 1690, 1694, 1787, 2292, 3042, 3054, 3067, 3088, 3110, 3144, 3150, 3151, 3154, 3166, 3183, 3241, 3248
Zero-point energy: 5.781 eV
Entropy at 298.15 K (vibrations below 60 cm^-1 counted as 60): 508.4 J/(mol K)
Rotational constants (GHz): 1.271, 0.424, 0.393

O=C(N[C@H]1CSCS1)c1ccnnc1C(F)(F)/C=N\O, C10H10F2N4O2S2:

30
C10H10F2N4O2S2
O -0.577 -0.106 -2.510
C -0.172 0.070 -1.372
N -0.533 -0.695 -0.324
C -1.602 -1.662 -0.480
C -1.109 -2.964 -1.102
S -0.254 -3.893 0.180
C -1.637 -3.720 1.310
S -2.329 -2.041 1.139
C 0.894 1.101 -1.101
C 2.060 0.985 -1.838
C 3.091 1.880 -1.589
N 3.017 2.850 -0.678
N 1.887 3.000 -0.007
C 0.860 2.175 -0.207
C -0.338 2.625 0.610
F -1.404 1.809 0.415
F -0.714 3.849 0.165
C -0.058 2.754 2.088
N 0.327 1.826 2.868
O 0.504 0.614 2.192
H -0.263 -0.418 0.608
H -2.374 -1.226 -1.113
H -0.421 -2.752 -1.917
H -1.953 -3.539 -1.481
H -1.281 -3.853 2.328
H -2.412 -4.452 1.091
H 2.158 0.207 -2.581
H 4.029 1.825 -2.122
H -0.200 3.725 2.538
H 0.803 0.027 2.891

Frequencies (harmonic, cm-1): 11, 32, 50, 58, 66, 73, 94, 111, 131, 172, 196, 203, 226, 233, 270, 310, 322, 347, 370, 384, 398, 418, 446, 504, 534, 556, 584, 600, 629, 666, 672, 707, 711, 748, 760, 767, 778, 810, 837, 863, 866, 880, 902, 928, 938, 993, 1001, 1046, 1081, 1104, 1110, 1129, 1138, 1156, 1179, 1202, 1212, 1224, 1229, 1279, 1294, 1318, 1326, 1371, 1384, 1387, 1463, 1474, 1478, 1544, 1583, 1621, 1717, 1726, 3062, 3072, 3082, 3138, 3142, 3200, 3214, 3220, 3579, 3833
Zero-point energy: 5.670 eV
Entropy at 298.15 K (vibrations below 60 cm^-1 counted as 60): 592.7 J/(mol K)
Rotational constants (GHz): 0.481, 0.201, 0.174

CP(C)C[C@H](F)CF, C5H11F2P:

19
C5H11F2P
C 0.762 -2.467 -0.221
P 0.957 -0.655 -0.438
C -0.205 -0.423 -1.842
C -0.104 -0.124 0.985
C 0.077 1.327 1.372
F -0.683 1.579 2.513
C -0.322 2.317 0.311
F -1.578 2.021 -0.191
H -0.286 -2.750 -0.119
H 1.308 -2.792 0.663
H 1.184 -2.979 -1.085
H 0.221 -0.901 -2.724
H -1.180 -0.864 -1.633
H -0.342 0.633 -2.064
H -1.157 -0.322 0.781
H 0.194 -0.730 1.842
H 1.119 1.525 1.633
H 0.392 2.284 -0.514
H -0.356 3.321 0.730

Frequencies (harmonic, cm-1): 51, 86, 143, 149, 190, 205, 222, 246, 283, 303, 371, 416, 639, 689, 727, 751, 815, 838, 863, 903, 944, 956, 972, 1054, 1105, 1157, 1194, 1241, 1293, 1321, 1337, 1372, 1409, 1425, 1462, 1466, 1473, 1478, 1481, 1505, 3028, 3032, 3046, 3052, 3064, 3106, 3116, 3117, 3125, 3130, 3138
Zero-point energy: 4.246 eV
Entropy at 298.15 K (vibrations below 60 cm^-1 counted as 60): 415.9 J/(mol K)
Rotational constants (GHz): 2.563, 1.041, 0.835